Interaction energies of FC(F)F and Clc1ccccc1, C···C, computed (isolated molecules, molecules kept rigid in the shapes that they have in contact, zero with the same shapes far apart, from a machine-learned potential, ±0.004 eV)

| distance (Å) | energy (eV) |
| --- | --- |
| 3.09 | -0.074 |
| 3.29 | -0.136 |
| 3.49 | -0.150 |
| 3.69 | -0.142 |
| 3.89 | -0.124 |
| 4.19 | -0.096 |
| 4.49 | -0.072 |
| 4.99 | -0.043 |
| 5.49 | -0.026 |
| 6.49 | -0.011 |
| 7.49 | -0.005 |
| 9.49 | -0.001 |